Computed proton affinities (gas phase, 298.15 K, machine-learned potential, ±1.9 kJ/mol)

OCc1ncccc1F

ion formed: atom | proton affinity (kJ/mol)
OCc1[nH+]cccc1F: N | 930.3

COC(=O)CS(C)=O

COC(=O)CS(C)=[OH+]: O | 897.0

C#CCC=NCC#C

C#CCC=[NH+]CC#C: N | 929.5